Tautomeric equilibria, calculated (gas phase, 298.15 K, ±0.5 kcal/mol):

tautomer A: tautomer B; ΔH (A to B) (kcal/mol); ΔG (A to B) (kcal/mol); B at equilibrium (%)
C=CC(NC=CC#CC)C(F)(F)F: C=CC(N=CCC#CC)C(F)(F)F; 3.0; 2.5; 1
C=CC(NC=CC#N)C(=C)C: C=CC(N=CCC#N)C(=C)C; 4.0; 3.7; <1
C=CC(NC=CC(=O)OC)OC: C=CC(N=CCC(=O)OC)OC; 8.1; 7.1; <1
C=CC(NC=CC(=O)OC)OC: C=CC(N=CC=C(O)OC)OC; 18.4; 19.2; <1
C=CC(NC=CC(C)(C)C)S(C)=O: C=CC(N=CCC(C)(C)C)S(C)=O; -5.3; -5.8; >99
C=CC(NC=CC(C)(C)C)[N+](=O)[O-]: C=CC(N=CCC(C)(C)C)=[N+]([O-])O; 4.0; 3.9; <1
C=CC(NC=CC(C)(C)C)[N+](=O)[O-]: C=CC(N=CCC(C)(C)C)[N+](=O)[O-]; -0.5; -0.9; 83
C=CC(NC=CC(C)(C)C)[N+](=O)[O-]: C=CC(NC=CC(C)(C)C)=[N+]([O-])O; 8.0; 8.1; <1
C=CC(NC=CC(C)=O)C(F)F: C=CC(N=CCC(C)=O)C(F)F; 5.6; 5.3; <1
C=CC(NC=CC(C)=O)C(F)F: C=CC(NC=CC(=C)O)C(F)F; 17.1; 17.9; <1
C=CC(NC=CC(C)=O)C(F)F: C=CC(N=CC=C(C)O)C(F)F; 13.7; 14.4; <1
C=CC(NC=CC(C)=O)C(F)F: C=CC(N=CCC(=C)O)C(F)F; 16.9; 17.5; <1
C=CC(NC=CC(N)=O)B(O)O: C=CC(NC=CC(=N)O)B(O)O; 14.2; 14.3; <1
C=CC(NC=CC(N)=O)B(O)O: C=CC(N=CC=C(N)O)B(O)O; 8.5; 9.3; <1
C=CC(NC=CC(N)=O)B(O)O: C=CC(N=CCC(=N)O)B(O)O; 15.9; 15.6; <1
C=CC(NC=CC(N)=O)B(O)O: C=CC(N=CCC(N)=O)B(O)O; 2.4; 2.7; <1
C=CC(NC=CC(N)=O)C(C)C: C=CC(N=CCC(=N)O)C(C)C; 17.0; 17.0; <1
C=CC(NC=CC(N)=O)C(C)C: C=CC(N=CCC(N)=O)C(C)C; 4.3; 3.7; <1
C=CC(NC=CC(N)=O)C(C)C: C=CC(N=CC=C(N)O)C(C)C; 10.9; 11.1; <1
C=CC(NC=CC(N)=O)C(C)C: C=CC(NC=CC(=N)O)C(C)C; 16.7; 16.4; <1
C=CC(NC=CC)[Si](C)(C)C: C=CC(N=CCC)[Si](C)(C)C; -6.0; -5.9; >99
C=CC(NC=CC)c1ccco1: C=CC(N=CCC)c1ccco1; -3.7; -4.2; >99
C=CC(NC=CC1CCC1)C(C)(C)C: C=CC(N=CCC1CCC1)C(C)(C)C; -5.3; -5.5; >99
C=CC(NC=CC1CO1)OC(C)=O: C=CC(N=CCC1CO1)OC(C)=O; -0.3; -0.3; 62
C=CC(NC=CC1CO1)OC(C)=O: C=CC(N=CCC1CO1)OC(=C)O; 27.0; 27.4; <1
C=CC(NC=CC1CO1)OC(C)=O: C=CC(NC=CC1CO1)OC(=C)O; 26.6; 27.3; <1